## Electron affinities of radicals (computed, gas phase, 298.15 K, machine-learned potential, ±2 kJ/mol)

radical	anion	electron affinity (kJ/mol)
CO[C](N)C(=O)OCc1ccccc1	CO[C-](N)C(=O)OCc1ccccc1	108.8
COC([NH])C(=O)OCc1ccccc1	COC([NH-])C(=O)OCc1ccccc1	181.0
COCOC(=O)[C](N)Br	COCOC(=O)[C-](N)Br	159.0
COCOC(=O)[C](N)C(=O)OC	COCOC(=O)[C-](N)C(=O)OC	184.3
COCOC(=O)C([NH])C(=O)OC	COCOC(=O)C([NH-])C(=O)OC	164.6
COCOC(=O)[C](N)C(C)(C)C	COCOC(=O)[C-](N)C(C)(C)C	118.6
COCOC(=O)C([NH])C(C)(C)C	COCOC(=O)C([NH-])C(C)(C)C	149.3
COCOC(=O)[C](N)C(C)C	COCOC(=O)[C-](N)C(C)C	117.1
COCOC(=O)C([NH])C(C)C	COCOC(=O)C([NH-])C(C)C	144.1
COCOC(=O)[C](N)C(N)=O	COCOC(=O)[C-](N)C(N)=O	178.2
COCOC(=O)C([NH])C(N)=O	COCOC(=O)C([NH-])C(N)=O	191.1
COCOC(=O)C(N)C([NH])=O	COCOC(=O)C(N)C([NH-])=O	323.1